Deprotonation enthalpies (computed, isolated molecules, 298.15 K, from a machine-learned potential, ±2 kJ/mol)

**CS(=O)(=O)OCC(F)F**

| ion formed | atom | deprotonation enthalpy (kJ/mol) |
| --- | --- | --- |
| [CH2-]S(=O)(=O)OCC(F)F | C | 1481 |

**CS(=O)(=O)OCC(N)=O**

| ion formed | atom | deprotonation enthalpy (kJ/mol) |
| --- | --- | --- |
| CS(=O)(=O)OCC([NH-])=O | N | 1440 |
| [CH2-]S(=O)(=O)OCC(N)=O | C | 1470 |
| CS(=O)(=O)O[CH-]C(N)=O | C | 1495 |